Calculated effects of one substituent (isolated molecules, 298.15 K, ±0.02 eV):

Addition of hydrogen cyanide to the carbonyl group with C#N:

substituent	molecule	product	reaction enthalpy (eV)
aminomethyl	NCCC(=O)CBr	N#CC(O)(CBr)CCN	-0.631
amino	NCC(=O)CBr	N#CC(O)(CN)CBr	-0.616
carbamoyl	NC(=O)CC(=O)CBr	N#CC(O)(CBr)CC(N)=O	-0.596
dimethylamino	CN(C)CC(=O)CBr	CN(C)CC(O)(C#N)CBr	-0.593
methoxycarbonyl	COC(=O)CC(=O)CBr	COC(=O)CC(O)(C#N)CBr	-0.585
methoxy	COCC(=O)CBr	COCC(O)(C#N)CBr	-0.573
carboxy	O=C(O)CC(=O)CBr	N#CC(O)(CBr)CC(=O)O	-0.572
acetoxy	CC(=O)OCC(=O)CBr	CC(=O)OCC(O)(C#N)CBr	-0.559
vinyl	C=CCC(=O)CBr	C=CCC(O)(C#N)CBr	-0.556
4-methoxyphenyl	COc1ccc(CC(=O)CBr)cc1	COc1ccc(CC(O)(C#N)CBr)cc1	-0.552
hydroxy	O=C(CO)CBr	N#CC(O)(CO)CBr	-0.551
mercapto	O=C(CS)CBr	N#CC(O)(CS)CBr	-0.548
chloro	O=C(CCl)CBr	N#CC(O)(CCl)CBr	-0.548
cyclopropyl	O=C(CBr)CC1CC1	N#CC(O)(CBr)CC1CC1	-0.545
H	CC(=O)CBr	CC(O)(C#N)CBr	-0.540
4-nitrophenyl	O=C(CBr)Cc1ccc([N+](=O)[O-])cc1	N#CC(O)(CBr)Cc1ccc([N+](=O)[O-])cc1	-0.530
methylthio	CSCC(=O)CBr	CSCC(O)(C#N)CBr	-0.515
trifluoromethyl	O=C(CBr)CC(F)(F)F	N#CC(O)(CBr)CC(F)(F)F	-0.480
tert-butyl	CC(C)(C)CC(=O)CBr	CC(C)(C)CC(O)(C#N)CBr	-0.445
hydroxymethyl	O=C(CBr)CCO	N#CC(O)(CBr)CCO	-0.416

Bond dissociation enthalpy:

substituent	molecule	product	bond dissociation enthalpy (eV)
bromo	NC(=O)c1cccc(CCBr)c1	NC(=O)c1cccc([CH]CBr)c1 + [H]	3.786
H	CCc1cccc(C(N)=O)c1	C[CH]c1cccc(C(N)=O)c1 + [H]	3.796
tert-butyl	CC(C)(C)CCc1cccc(C(N)=O)c1	CC(C)(C)C[CH]c1cccc(C(N)=O)c1 + [H]	3.800
methylsulfonyl	CS(=O)(=O)CCc1cccc(C(N)=O)c1	CS(=O)(=O)C[CH]c1cccc(C(N)=O)c1 + [H]	3.810
dimethylamino	CN(C)CCc1cccc(C(N)=O)c1	CN(C)C[CH]c1cccc(C(N)=O)c1 + [H]	3.817
isopropyl	CC(C)CCc1cccc(C(N)=O)c1	CC(C)C[CH]c1cccc(C(N)=O)c1 + [H]	3.818
mercapto	NC(=O)c1cccc(CCS)c1	NC(=O)c1cccc([CH]CS)c1 + [H]	3.832
vinyl	C=CCCc1cccc(C(N)=O)c1	C=CC[CH]c1cccc(C(N)=O)c1 + [H]	3.841
chloro	NC(=O)c1cccc(CCCl)c1	NC(=O)c1cccc([CH]CCl)c1 + [H]	3.845
cyclopropyl	NC(=O)c1cccc(CCC2CC2)c1	NC(=O)c1cccc([CH]CC2CC2)c1 + [H]	3.845
trifluoromethyl	NC(=O)c1cccc(CCC(F)(F)F)c1	NC(=O)c1cccc([CH]CC(F)(F)F)c1 + [H]	3.855
acetoxy	CC(=O)OCCc1cccc(C(N)=O)c1	CC(=O)OC[CH]c1cccc(C(N)=O)c1 + [H]	3.869
ethynyl	C#CCCc1cccc(C(N)=O)c1	C#CC[CH]c1cccc(C(N)=O)c1 + [H]	3.874
methoxy	COCCc1cccc(C(N)=O)c1	COC[CH]c1cccc(C(N)=O)c1 + [H]	3.876
formyl	NC(=O)c1cccc(CCC=O)c1	NC(=O)c1cccc([CH]CC=O)c1 + [H]	3.882
hydroxymethyl	NC(=O)c1cccc(CCCO)c1	NC(=O)c1cccc([CH]CCO)c1 + [H]	3.884
fluoro	NC(=O)c1cccc(CCF)c1	NC(=O)c1cccc([CH]CF)c1 + [H]	3.887
benzyl	NC(=O)c1cccc(CCCc2ccccc2)c1	NC(=O)c1cccc([CH]CCc2ccccc2)c1 + [H]	3.898
methoxycarbonyl	COC(=O)CCc1cccc(C(N)=O)c1	COC(=O)C[CH]c1cccc(C(N)=O)c1 + [H]	3.903
cyano	N#CCCc1cccc(C(N)=O)c1	N#CC[CH]c1cccc(C(N)=O)c1 + [H]	3.923

substituent	molecule	product	bond dissociation enthalpy (eV)
methylsulfonyl	CC(Cl)CS(C)(=O)=O	C[C](Cl)CS(C)(=O)=O + [H]	4.070
methylthio	CSCC(C)Cl	CSC[C](C)Cl + [H]	4.121
H	CC(C)Cl	C[C](C)Cl + [H]	4.172
benzyl	CC(Cl)CCc1ccccc1	C[C](Cl)CCc1ccccc1 + [H]	4.174
aminomethyl	CC(Cl)CCN	C[C](Cl)CCN + [H]	4.175
fluoromethyl	CC(Cl)CCF	C[C](Cl)CCF + [H]	4.187
methyl	CCC(C)Cl	CC[C](C)Cl + [H]	4.188
propargyl	C#CCCC(C)Cl	C#CCC[C](C)Cl + [H]	4.196
allyl	C=CCCC(C)Cl	C=CCC[C](C)Cl + [H]	4.199
fluoro	CC(Cl)CF	C[C](Cl)CF + [H]	4.202
2-oxopropyl	CC(=O)CCC(C)Cl	C[C](Cl)CCC(C)=O + [H]	4.204
2-furyl	CC(Cl)Cc1ccco1	C[C](Cl)Cc1ccco1 + [H]	4.206
amino	CC(Cl)CN	C[C](Cl)CN + [H]	4.210
methoxycarbonyl	COC(=O)CC(C)Cl	COC(=O)C[C](C)Cl + [H]	4.218
propynyl	CC#CCC(C)Cl	CC#CC[C](C)Cl + [H]	4.223
carboxy	CC(Cl)CC(=O)O	C[C](Cl)CC(=O)O + [H]	4.228
hydroxy	CC(Cl)CO	C[C](Cl)CO + [H]	4.240